Bond dissociation enthalpies (computed, isolated molecules, 298.15 K, from a machine-learned potential, ±2 kJ/mol):

C=CC(C#CC)CC(C=C)C(=C)C

| bond | radicals formed | bond dissociation enthalpy (kJ/mol) |
| --- | --- | --- |
| C-C | [C]#CC(C=C)CC(C=C)C(=C)C + [CH3] (methyl radical) | 524 |
| C-H | [CH]=CC(C#CC)CC(C=C)C(=C)C + [H] (hydrogen atom) | 467 |
| C-H | [CH]=C(C)C(C=C)CC(C#CC)C=C + [H] (hydrogen atom) | 466 |
| C-H | [CH]=CC(CC(C#CC)C=C)C(=C)C + [H] (hydrogen atom) | 466 |
| C-C | C=C[CH]CC(C=C)C(=C)C + [C]#CC | 458 |
| C-H | C=[C]C(C#CC)CC(C=C)C(=C)C + [H] (hydrogen atom) | 455 |
| C-H | C=[C]C(CC(C#CC)C=C)C(=C)C + [H] (hydrogen atom) | 451 |
| C-H | C=CC(C#CC)[CH]C(C=C)C(=C)C + [H] (hydrogen atom) | 422 |
| C-C | C=[C]C(C=C)CC(C#CC)C=C + [CH3] (methyl radical) | 416 |
| C-H | [CH2]C#CC(C=C)CC(C=C)C(=C)C + [H] (hydrogen atom) | 380 |
| C-C | [CH]=C (vinyl radical) + C=CC(C[CH]C#CC)C(=C)C | 373 |
| C-H | [CH2]C(=C)C(C=C)CC(C#CC)C=C + [H] (hydrogen atom) | 372 |
| C-C | C=CC(C#CC)C[CH]C(=C)C + [CH]=C (vinyl radical) | 365 |
| C-C | C=C[CH]CC(C#CC)C=C + C=[C]C | 351 |
| C-H | C=C[C](CC(C#CC)C=C)C(=C)C + [H] (hydrogen atom) | 336 |
| C-H | C=C[C](C#CC)CC(C=C)C(=C)C + [H] (hydrogen atom) | 325 |
| C-C | C=C[CH]C#CC + [CH2]C(C=C)C(=C)C | 286 |
| C-C | [CH2]C(C#CC)C=C + C=C[CH]C(=C)C | 283 |

C=CC(C#CC)CC(C=C)C(=O)OC

| bond | radicals formed | bond dissociation enthalpy (kJ/mol) |
| --- | --- | --- |
| C-C | [C]#CC(C=C)CC(C=C)C(=O)OC + [CH3] (methyl radical) | 525 |
| C-H | [CH]=CC(C#CC)CC(C=C)C(=O)OC + [H] (hydrogen atom) | 468 |
| C-H | [CH]=CC(CC(C#CC)C=C)C(=O)OC + [H] (hydrogen atom) | 467 |
| C-C | C=C[CH]CC(C=C)C(=O)OC + [C]#CC | 461 |
| C-H | C=[C]C(CC(C#CC)C=C)C(=O)OC + [H] (hydrogen atom) | 458 |
| C-H | C=[C]C(C#CC)CC(C=C)C(=O)OC + [H] (hydrogen atom) | 456 |
| C-H | C=CC(C#CC)[CH]C(C=C)C(=O)OC + [H] (hydrogen atom) | 425 |
| C-O | C=CC([C]=O)CC(C#CC)C=C + C[O] (methoxy radical) | 418 |
| C-H | [CH2]OC(=O)C(C=C)CC(C#CC)C=C + [H] (hydrogen atom) | 417 |
| C-C | C=CC(C#CC)C[CH]C(=O)OC + [CH]=C (vinyl radical) | 391 |
| C-H | [CH2]C#CC(C=C)CC(C=C)C(=O)OC + [H] (hydrogen atom) | 380 |
| C-C | [CH]=C (vinyl radical) + C=CC(C[CH]C#CC)C(=O)OC | 370 |
| C-O | C=CC(C#CC)CC(C=C)C([O])=O + [CH3] (methyl radical) | 367 |
| C-H | C=C[C](CC(C#CC)C=C)C(=O)OC + [H] (hydrogen atom) | 338 |
| C-C | C=C[CH]CC(C#CC)C=C + CO[C]=O | 331 |
| C-H | C=C[C](C#CC)CC(C=C)C(=O)OC + [H] (hydrogen atom) | 320 |
| C-C | [CH2]C(C#CC)C=C + C=C[CH]C(=O)OC | 304 |
| C-C | C=C[CH]C#CC + [CH2]C(C=C)C(=O)OC | 288 |

C=CC(C#CC)CC(C=C)CO

| bond | radicals formed | bond dissociation enthalpy (kJ/mol) |
| --- | --- | --- |
| C-C | [C]#CC(C=C)CC(C=C)CO + [CH3] (methyl radical) | 525 |
| C-H | [CH]=CC(C#CC)CC(C=C)CO + [H] (hydrogen atom) | 468 |
| C-H | [CH]=CC(CO)CC(C#CC)C=C + [H] (hydrogen atom) | 463 |
| C-H | C=[C]C(C#CC)CC(C=C)CO + [H] (hydrogen atom) | 456 |
| C-C | C=C[CH]CC(C=C)CO + [C]#CC | 454 |
| C-H | C=[C]C(CO)CC(C#CC)C=C + [H] (hydrogen atom) | 449 |
| O-H | C=CC(C#CC)CC(C=C)C[O] + [H] (hydrogen atom) | 445 |
| C-H | C=CC(C#CC)[CH]C(C=C)CO + [H] (hydrogen atom) | 419 |
| C-C | C=CC(C#CC)C[CH]CO + [CH]=C (vinyl radical) | 414 |
| C-H | C=CC(C#CC)CC([CH]O)C=C + [H] (hydrogen atom) | 398 |
| C-O | [CH2]C(C=C)CC(C#CC)C=C + [OH] (hydroxyl radical) | 396 |
| C-H | [CH2]C#CC(C=C)CC(C=C)CO + [H] (hydrogen atom) | 380 |
| C-C | [CH]=C (vinyl radical) + C=CC(CO)C[CH]C#CC | 366 |
| C-H | C=C[C](CO)CC(C#CC)C=C + [H] (hydrogen atom) | 353 |
| C-C | [CH2]C(C#CC)C=C + C=C[CH]CO | 327 |
| C-H | C=C[C](C#CC)CC(C=C)CO + [H] (hydrogen atom) | 320 |
| C-C | C=C[CH]CC(C#CC)C=C + [CH2]O | 304 |
| C-C | C=C[CH]C#CC + [CH2]C(C=C)CO | 281 |

C=CC(C#N)CC(C=C)Cc1ccccc1

| bond | radicals formed | bond dissociation enthalpy (kJ/mol) |
| --- | --- | --- |
| C-H | C=CC(C#N)CC(C=C)Cc1cc[c]cc1 + [H] (hydrogen atom) | 473 |
| C-H | C=CC(C#N)CC(C=C)Cc1c[c]ccc1 + [H] (hydrogen atom) | 471 |
| C-H | C=CC(C#N)CC(C=C)Cc1[c]cccc1 + [H] (hydrogen atom) | 470 |
| C-H | [CH]=CC(C#N)CC(C=C)Cc1ccccc1 + [H] (hydrogen atom) | 470 |
| C-H | [CH]=CC(Cc1ccccc1)CC(C#N)C=C + [H] (hydrogen atom) | 467 |
| C-H | C=[C]C(C#N)CC(C=C)Cc1ccccc1 + [H] (hydrogen atom) | 459 |
| C-H | C=[C]C(Cc1ccccc1)CC(C#N)C=C + [H] (hydrogen atom) | 452 |
| C-C | C=C[CH]CC(C=C)Cc1ccccc1 + [C]#N | 443 |
| C-C | [CH2]C(C=C)CC(C#N)C=C + [c]1ccccc1 (phenyl radical) | 437 |
| C-H | C=CC(C#N)[CH]C(C=C)Cc1ccccc1 + [H] (hydrogen atom) | 424 |
| C-C | C=CC(C#N)C[CH]Cc1ccccc1 + [CH]=C (vinyl radical) | 419 |
| C-C | [CH]=C (vinyl radical) + C=CC(C[CH]C#N)Cc1ccccc1 | 388 |
| C-H | C=CC(C#N)CC([CH]c1ccccc1)C=C + [H] (hydrogen atom) | 370 |
| C-H | C=C[C](Cc1ccccc1)CC(C#N)C=C + [H] (hydrogen atom) | 356 |
| C-H | C=C[C](C#N)CC(C=C)Cc1ccccc1 + [H] (hydrogen atom) | 335 |
| C-C | [CH2]C(C#N)C=C + C=C[CH]Cc1ccccc1 | 328 |
| C-C | C=C[CH]C#N + [CH2]C(C=C)Cc1ccccc1 | 302 |
| C-C | C=C[CH]CC(C#N)C=C + [CH2]c1ccccc1 (benzyl radical) | 271 |

C=CC(C=C)CC(C=C)C(N)=O

| bond | radicals formed | bond dissociation enthalpy (kJ/mol) |
| --- | --- | --- |
| N-H | C=CC(C=C)CC(C=C)C([NH])=O + [H] (hydrogen atom) | 473 |
| C-H | [CH]=CC(C=C)CC(C=C)C(N)=O + [H] (hydrogen atom) | 466 |
| C-H | [CH]=CC(CC(C=C)C=C)C(N)=O + [H] (hydrogen atom) | 465 |
| C-H | C=[C]C(C=C)CC(C=C)C(N)=O + [H] (hydrogen atom) | 453 |
| C-H | C=[C]C(CC(C=C)C=C)C(N)=O + [H] (hydrogen atom) | 452 |
| C-H | C=CC([CH]C(C=C)C(N)=O)C=C + [H] (hydrogen atom) | 419 |
| C-N | C=CC([C]=O)CC(C=C)C=C + [NH2] (amino radical) | 418 |
| C-C | C=CC(C=C)C[CH]C(N)=O + [CH]=C (vinyl radical) | 396 |
| C-C | [CH]=C (vinyl radical) + C=C[CH]CC(C=C)C(N)=O | 358 |
| C-H | C=C[C](CC(C=C)C=C)C(N)=O + [H] (hydrogen atom) | 344 |
| C-H | C=C[C](C=C)CC(C=C)C(N)=O + [H] (hydrogen atom) | 331 |
| C-C | C=C[CH]CC(C=C)C=C + N[C]=O | 306 |
| C-C | [CH2]C(C=C)C=C + C=C[CH]C(N)=O | 305 |
| C-C | C=C[CH]C=C + [CH2]C(C=C)C(N)=O | 273 |

C=CC(C=C)CC(C=C)CC(=O)O

| bond | radicals formed | bond dissociation enthalpy (kJ/mol) |
| --- | --- | --- |
| C-H | [CH]=CC(C=C)CC(C=C)CC(=O)O + [H] (hydrogen atom) | 464 |
| C-H | [CH]=CC(CC(=O)O)CC(C=C)C=C + [H] (hydrogen atom) | 462 |
| O-H | C=CC(C=C)CC(C=C)CC([O])=O + [H] (hydrogen atom) | 458 |
| C-O | C=CC(C=C)CC(C=C)C[C]=O + [OH] (hydroxyl radical) | 457 |
| C-H | C=[C]C(C=C)CC(C=C)CC(=O)O + [H] (hydrogen atom) | 451 |
| C-H | C=[C]C(CC(=O)O)CC(C=C)C=C + [H] (hydrogen atom) | 446 |
| C-C | C=CC(C=C)C[CH]CC(=O)O + [CH]=C (vinyl radical) | 414 |
| C-H | C=CC([CH]C(C=C)CC(=O)O)C=C + [H] (hydrogen atom) | 412 |
| C-H | C=CC([CH]C(=O)O)CC(C=C)C=C + [H] (hydrogen atom) | 395 |
| C-C | [CH2]C(C=C)CC(C=C)C=C + O=[C]O | 388 |
| C-C | [CH]=C (vinyl radical) + C=C[CH]CC(C=C)CC(=O)O | 353 |
| C-H | C=C[C](CC(=O)O)CC(C=C)C=C + [H] (hydrogen atom) | 351 |
| C-C | [CH2]C(C=C)C=C + C=C[CH]CC(=O)O | 312 |
| C-H | C=C[C](C=C)CC(C=C)CC(=O)O + [H] (hydrogen atom) | 310 |
| C-C | C=C[CH]CC(C=C)C=C + [CH2]C(=O)O | 294 |
| C-C | C=C[CH]C=C + [CH2]C(C=C)CC(=O)O | 269 |

C=CC(C=O)CC(C=C)C(=C)C

| bond | radicals formed | bond dissociation enthalpy (kJ/mol) |
| --- | --- | --- |
| C-H | [CH]=C(C)C(C=C)CC(C=C)C=O + [H] (hydrogen atom) | 467 |
| C-H | [CH]=CC(C=O)CC(C=C)C(=C)C + [H] (hydrogen atom) | 467 |
| C-H | [CH]=CC(CC(C=C)C=O)C(=C)C + [H] (hydrogen atom) | 464 |
| C-H | C=[C]C(C=O)CC(C=C)C(=C)C + [H] (hydrogen atom) | 454 |
| C-H | C=[C]C(CC(C=C)C=O)C(=C)C + [H] (hydrogen atom) | 452 |
| C-H | C=CC([CH]C(C=C)C(=C)C)C=O + [H] (hydrogen atom) | 419 |
| C-C | C=[C]C(C=C)CC(C=C)C=O + [CH3] (methyl radical) | 417 |
| C-C | [CH]=C (vinyl radical) + C=CC(C[CH]C=O)C(=C)C | 381 |
| C-H | C=CC([C]=O)CC(C=C)C(=C)C + [H] (hydrogen atom) | 376 |
| C-H | [CH2]C(=C)C(C=C)CC(C=C)C=O + [H] (hydrogen atom) | 371 |
| C-C | C=CC(C=O)C[CH]C(=C)C + [CH]=C (vinyl radical) | 365 |
| C-C | C=C[CH]CC(C=C)C=O + C=[C]C | 353 |
| C-H | C=C[C](CC(C=C)C=O)C(=C)C + [H] (hydrogen atom) | 335 |
| C-H | C=C[C](C=O)CC(C=C)C(=C)C + [H] (hydrogen atom) | 334 |
| C-C | C=C[CH]C=O + [CH2]C(C=C)C(=C)C | 295 |
| C-C | C=C[CH]CC(C=C)C(=C)C + [CH]=O (formyl radical) | 289 |
| C-C | [CH2]C(C=C)C=O + C=C[CH]C(=C)C | 279 |

C=CC(C=O)CC(C=C)CCl

| bond | radicals formed | bond dissociation enthalpy (kJ/mol) |
| --- | --- | --- |
| C-H | [CH]=CC(C=O)CC(C=C)CCl + [H] (hydrogen atom) | 467 |
| C-H | [CH]=CC(CCl)CC(C=C)C=O + [H] (hydrogen atom) | 467 |
| C-H | C=[C]C(C=O)CC(C=C)CCl + [H] (hydrogen atom) | 455 |
| C-H | C=[C]C(CCl)CC(C=C)C=O + [H] (hydrogen atom) | 453 |
| C-H | C=CC([CH]C(C=C)CCl)C=O + [H] (hydrogen atom) | 419 |
| C-C | C=CC(C=O)C[CH]CCl + [CH]=C (vinyl radical) | 412 |
| C-H | C=CC([CH]Cl)CC(C=C)C=O + [H] (hydrogen atom) | 410 |
| C-C | [CH]=C (vinyl radical) + C=CC(CCl)C[CH]C=O | 382 |
| C-H | C=CC([C]=O)CC(C=C)CCl + [H] (hydrogen atom) | 375 |
| C-Cl | [CH2]C(C=C)CC(C=C)C=O + [Cl] (chlorine atom) | 357 |
| C-H | C=C[C](CCl)CC(C=C)C=O + [H] (hydrogen atom) | 356 |
| C-H | C=C[C](C=O)CC(C=C)CCl + [H] (hydrogen atom) | 331 |
| C-C | [CH2]C(C=C)C=O + C=C[CH]CCl | 320 |
| C-C | C=C[CH]CC(C=C)C=O + [CH2]Cl | 313 |
| C-C | C=C[CH]C=O + [CH2]C(C=C)CCl | 296 |
| C-C | C=C[CH]CC(C=C)CCl + [CH]=O (formyl radical) | 286 |